Proton affinities of O=C(Nc1nnno1)C1CCCS1, computed (gas phase, 298.15 K, ±0.02 eV)

ion formed: atom; proton affinity (eV)
- O=C(Nc1[nH+]nno1)C1CCCS1: N; 9.105
- [OH+]=C(Nc1nnno1)C1CCCS1: O; 8.859
- O=C(Nc1nnno1)C1CCC[SH+]1: S; 8.677
- O=C(Nc1n[nH+]no1)C1CCCS1: N; 8.325
- O=C(Nc1nn[nH+]o1)C1CCCS1: N; 8.040